**Tautomeric equilibria (computed, isolated molecules, 298.15 K, ±3 kJ/mol)**

tautomer A: tautomer B; ΔH (A to B) (kJ/mol); ΔG (A to B) (kJ/mol); B at equilibrium (%)
C=C(O)Oc1ccc2cccc(C#N)c2c1: CC(=O)Oc1ccc2cccc(C#N)c2c1; -104.8; -107.8; >99
C=C(O)Oc1ccc2cccc(C(=O)O)c2c1: CC(=O)Oc1ccc2cccc(C(=O)O)c2c1; -102.8; -104.8; >99
C=C(O)Oc1ccc2cccc(C(C)=O)c2c1: CC(=O)Oc1ccc2cccc(C(C)=O)c2c1; -102.9; -105.3; >99
C=C(O)Oc1ccc2cccc(C(=C)O)c2c1: CC(=O)Oc1ccc2cccc(C(C)=O)c2c1; -150.4; -152.8; >99
C=C(O)c1cccc2ccc(OC(C)=O)cc12: CC(=O)Oc1ccc2cccc(C(C)=O)c2c1; -47.2; -47.7; >99